# Reaction thermochemistry, calculated (isolated molecules, 298.15 K, ±0.7 kcal/mol)

reaction: type | reaction enthalpy (kcal/mol) | ΔG (kcal/mol)
C=CC=CC1(CC)CCNCOC1 + C → C=CC=C + CCC1(C)CCNCOC1: exchange of groups with methane | 5.7 | 4.0
C=CC=CC1(CC)CCNCOC1 + [H][H] → CCC=CC1(CC)CCNCOC1: hydrogenation of the C=C bond | -25.8 | -17.2